# Calculated proton affinities (isolated molecules, 298.15 K, from a machine-learned potential, ±0.5 kcal/mol)

## COC(=N)Cc1ccccc1

{"ion_formed": "COC(=[NH2+])Cc1ccccc1", "atom": "N", "proton_affinity_kcal_per_mol": 227.9}
{"ion_formed": "C[OH+]C(=N)Cc1ccccc1", "atom": "O", "proton_affinity_kcal_per_mol": 189.8}

## CCN1CCN(Cl)CC1

{"ion_formed": "CC[NH+]1CCN(Cl)CC1", "atom": "N", "proton_affinity_kcal_per_mol": 225.9}
{"ion_formed": "CCN1CC[NH+](Cl)CC1", "atom": "N", "proton_affinity_kcal_per_mol": 213.9}

## NCS(=O)(=O)NCC(N)=O

{"ion_formed": "NC(=O)CNS(=O)(=O)C[NH3+]", "atom": "N", "proton_affinity_kcal_per_mol": 224.6}

## NC(=O)c1cc(C2CC2)[nH]n1

{"ion_formed": "NC(=[OH+])c1cc(C2CC2)[nH]n1", "atom": "O", "proton_affinity_kcal_per_mol": 218.8}
{"ion_formed": "NC(=O)c1cc(C2CC2)[nH][nH+]1", "atom": "N", "proton_affinity_kcal_per_mol": 217.9}

## CN(C)c1cc(-c2ccccc2)no1

{"ion_formed": "CN(C)c1cc(-c2ccccc2)[nH+]o1", "atom": "N", "proton_affinity_kcal_per_mol": 227.5}
{"ion_formed": "C[NH+](C)c1cc(-c2ccccc2)no1", "atom": "N", "proton_affinity_kcal_per_mol": 209.8}

## COC(=N)CC=O

{"ion_formed": "COC(=[NH2+])CC=O", "atom": "N", "proton_affinity_kcal_per_mol": 224.6}
{"ion_formed": "C[OH+]C(=N)CC=O", "atom": "O", "proton_affinity_kcal_per_mol": 194.2}

## NN(Cc1ccncc1)C(F)(F)F

{"ion_formed": "NN(Cc1cc[nH+]cc1)C(F)(F)F", "atom": "N", "proton_affinity_kcal_per_mol": 226.1}
{"ion_formed": "[NH3+]N(Cc1ccncc1)C(F)(F)F", "atom": "N", "proton_affinity_kcal_per_mol": 200.7}
{"ion_formed": "N[NH+](Cc1ccncc1)C(F)(F)F", "atom": "N", "proton_affinity_kcal_per_mol": 197.3}

## c1ccc(SC2CCCCC2)cc1

{"ion_formed": "c1ccc([SH+]C2CCCCC2)cc1", "atom": "S", "proton_affinity_kcal_per_mol": 208.7}

## Cc1ccc(C(CO)Cc2cccs2)cc1

{"ion_formed": "Cc1ccc(C(C[OH2+])Cc2cccs2)cc1", "atom": "O", "proton_affinity_kcal_per_mol": 202.7}

## Cc1c[nH]c(S)n1

{"ion_formed": "Cc1c[nH]c(S)[nH+]1", "atom": "N", "proton_affinity_kcal_per_mol": 228.6}
{"ion_formed": "Cc1c[nH]c([SH2+])n1", "atom": "S", "proton_affinity_kcal_per_mol": 183.4}

## CS(=O)(=O)c1ccc2cc(C(=O)O)oc2c1

{"ion_formed": "CS(=O)(=[OH+])c1ccc2cc(C(=O)O)oc2c1", "atom": "O", "proton_affinity_kcal_per_mol": 197.1}
{"ion_formed": "CS(=O)(=O)c1ccc2cc(C(O)=[OH+])oc2c1", "atom": "O", "proton_affinity_kcal_per_mol": 195.7}